## Tautomers, calculated (gas phase, 298.15 K, ±2 kJ/mol)

tautomer A                tautomer B                ΔH (A to B) (kJ/mol)  ΔG (A to B) (kJ/mol)
CSc1ccc(=NC(C)=O)[nH]c1   CSc1ccc(NC(C)=O)nc1       -35                   -37
CSc1ccc(N=C(C)O)nc1       CSc1ccc(NC(C)=O)nc1       -26                   -29
C=C(O)Nc1ccc(SC)cn1       CSc1ccc(NC(C)=O)nc1       -90                   -93
C=C(O)N=c1ccc(SC)c[nH]1   CSc1ccc(NC(C)=O)nc1       -143                  -146
C1=C2CCN=C2NO1            c1onc2c1CCN2              -71                   -69
C=CC(CC(=C)O)OC=C[SiH3]   C=CC(CC(C)=O)OC=C[SiH3]   -49                   -50
C=CC(C=C(C)O)OC=C[SiH3]   C=CC(CC(C)=O)OC=C[SiH3]   -38                   -41
C=C(O)OC1NC(=O)C1C(C)C    CC(=O)OC1NC(=O)C1C(C)C    -113                  -116
CC(=O)OC1N=C(O)C1C(C)C    CC(=O)OC1NC(=O)C1C(C)C    -75                   -76
C=C(O)OC1NC(O)=C1C(C)C    CC(=O)OC1NC(=O)C1C(C)C    -246                  -248
C=C(O)OC1N=C(O)C1C(C)C    CC(=O)OC1NC(=O)C1C(C)C    -178                  -182
C=C(O)Oc1ccc(C)cn1        CC(=O)Oc1ccc(C)cn1        -86                   -92
N#Cc1cnc(-c2ccccc2)[nH]1  N#Cc1c[nH]c(-c2ccccc2)n1  -2                    -2
CC(=O)Cc1ccncc1           CC(O)=Cc1ccncc1           28                    31
C=C(O)C=C1C=CNC=C1        CC(O)=Cc1ccncc1           -85                   -84
CC(=O)C=C1C=CNC=C1        CC(O)=Cc1ccncc1           -19                   -16
C=C(O)Cc1ccncc1           CC(O)=Cc1ccncc1           -18                   -17
N#CCCSC(O)=CC1CCC1        N#CCCSC(=O)CC1CCC1        -79                   -76
C=C(O)N=CCCOO             CC(=O)NC=CCOO             -98                   -100
CC(O)=NC=CCOO             CC(=O)NC=CCOO             -52                   -57
C=C(O)NC=CCOO             CC(=O)NC=CCOO             -104                  -103
CC(=O)N=CCCOO             CC(=O)NC=CCOO             -26                   -29
OC=C1CCC(=C(O)O)CC1       O=CC1CCC(C(=O)O)CC1       -139                  -138
O=C(O)C1CCC(=CO)CC1       O=CC1CCC(C(=O)O)CC1       -33                   -34
O=CC1CCC(=C(O)O)CC1       O=CC1CCC(C(=O)O)CC1       -107                  -105
CC(O)=NN1CCOCC1           CC(=O)NN1CCOCC1           -25                   -29
C=C(O)NN1CCOCC1           CC(=O)NN1CCOCC1           -89                   -93
OC(Cl)=Cc1ccco1           O=C(Cl)Cc1ccco1           -49                   -52